**Conformers of C#C[C@@H]1CCC[C@@H](F)C1, computed (gas phase, atoms numbered as in the SMILES, hydrogens last, machine-learned potential, ±0.1 kcal/mol)**

conformer: shape, ΔE (kcal/mol)
- 1: C2 on C3 equatorial; F8 on C7 axial, 0.00
- 2: C2 on C3 axial; F8 on C7 equatorial, 0.35
- 3: differs in other angles, 5.94
- 4: differs in other angles, 6.29